## Enthalpies of isomers of C14H18BF2NO5 (calculated, gas phase, 298.15 K, ±0.3 kcal/mol)

isomer: ΔH relative to the lowest isomer listed (kcal/mol)
O=[N+]([O-])[C@]1([C@@H](OB(O)O)c2ccccc2)CCC[C@@H](C(F)F)C1: 0.0
O=[N+]([O-])[C@]1([C@@H](OB(O)O)c2ccccc2)CCC[C@H](C(F)F)C1: 2.8
O=[N+]([O-])[C@]1([C@H](OB(O)O)c2ccccc2)CCC[C@@H](C(F)F)C1: 3.4
O=[N+]([O-])[C@]1([C@H](OB(O)O)c2ccccc2)CCC[C@H](C(F)F)C1: 7.8